Calculated conformers (isolated molecules, atoms numbered as in the SMILES, hydrogens last, ±0.4 kJ/mol)

CC(=O)N/C=C/N(C)CCCl

conformer: shape | energy above the lowest (kJ/mol)
1: C1-C2-N4-C5 -179°; C2-N4-C5-C6 180°; C5-C6-N7-C8 5°; C6-N7-C9-C10 -71°; N7-C9-C10-Cl11 178° | 0.00
2: C1-C2-N4-C5 -178°; C2-N4-C5-C6 -177°; C5-C6-N7-C8 -5°; C6-N7-C9-C10 73°; N7-C9-C10-Cl11 -178° | 0.06
3: C1-C2-N4-C5 180°; C2-N4-C5-C6 -180°; C5-C6-N7-C8 7°; C6-N7-C9-C10 -83°; N7-C9-C10-Cl11 68° | 3.27
4: C1-C2-N4-C5 -179°; C2-N4-C5-C6 8°; C5-C6-N7-C8 6°; C6-N7-C9-C10 -73°; N7-C9-C10-Cl11 -178° | 3.41
5: C1-C2-N4-C5 -180°; C2-N4-C5-C6 10°; C5-C6-N7-C8 3°; C6-N7-C9-C10 -65°; N7-C9-C10-Cl11 -68° | 3.69

CC(=O)N/C=C\N(C)CCCl

1: C1-C2-N4-C5 180°; C2-N4-C5-C6 -178°; C5-C6-N7-C8 -130°; C6-N7-C9-C10 -71°; N7-C9-C10-Cl11 -67° | 0.00
2: C1-C2-N4-C5 -177°; C2-N4-C5-C6 -179°; C5-C6-N7-C8 -150°; C6-N7-C9-C10 -157°; N7-C9-C10-Cl11 64° | 3.89
3: C1-C2-N4-C5 -180°; C2-N4-C5-C6 180°; C5-C6-N7-C8 -116°; C6-N7-C9-C10 -70°; N7-C9-C10-Cl11 179° | 7.75
4: C1-C2-N4-C5 0°; C2-N4-C5-C6 -179°; C5-C6-N7-C8 -124°; C6-N7-C9-C10 -69°; N7-C9-C10-Cl11 -67° | 14.27
5: C1-C2-N4-C5 175°; C2-N4-C5-C6 177°; C5-C6-N7-C8 146°; C6-N7-C9-C10 -56°; N7-C9-C10-Cl11 -73° | 16.70

CSc1cc(/N=C/c2c(C)cc3cnnnc3c2O)no1

1: C1-S2-C3-C4 -1°; C4-C5-N6-C7 -152°; N6-C7-C8-C9 180°; C17-C18-O19-H32 -180°; hydrogen bond O19-H···N6 1.69 Å | 0.00
2: C1-S2-C3-C4 -178°; C4-C5-N6-C7 -151°; N6-C7-C8-C9 -180°; C17-C18-O19-H32 180°; hydrogen bond O19-H···N6 1.69 Å | 0.29
3: C1-S2-C3-C4 -159°; C4-C5-N6-C7 -152°; N6-C7-C8-C9 179°; C17-C18-O19-H32 -180°; hydrogen bond O19-H···N6 1.69 Å | 0.30
4: C1-S2-C3-C4 -179°; C4-C5-N6-C7 -142°; N6-C7-C8-C9 16°; C17-C18-O19-H32 1°; hydrogen bond O19-H···N16 2.10 Å | 8.02

C#Cc1ccccc1/C=C/C#N

conformer: shape; energy above the lowest (kJ/mol)
1: C7-C8-C9-C10 -18°; 0.00
2: C7-C8-C9-C10 -172°; 4.22

C1CC[C@H]2NCO[C@H]2CC1

1: differs in other angles; 0.00
2: differs in other angles; 5.75
3: differs in other angles; 15.56
4: differs in other angles; 15.82
5: differs in other angles; 15.97

C1CC[C@H]2OCN[C@]23NCSC[C@@H]3C1

conformer: shape | energy above the lowest (kJ/mol)
1: N7 on C8 axial; C4 on C8 equatorial; C14 on C13 axial | 0.00
2: N7 on C8 axial; C4 on C8 equatorial; C14 on C13 axial | 8.60
3: N7 on C8 axial; C4 on C8 equatorial; C14 on C13 axial | 12.15
4: N7 on C8 axial; C4 on C8 equatorial; C14 on C13 axial | 21.51
5: differs in other angles | 26.75